# Reaction enthalpies from bond strengths, calculated (gas phase, 298.15 K, bond dissociation enthalpies in kcal/mol, from a machine-learned potential, ±0.5 kcal/mol)

CC(CCCO)C(=O)N=[N+]=[N-] + O → OCCCO + CCC(=O)N=[N+]=[N-]
Broken: C-C in CC(CCCO)C(=O)N=[N+]=[N-] 81.2, O-H in O 118.6
Formed: C-O in OCCCO 95.9, C-H in CCC(=O)N=[N+]=[N-] 92.3
ΔH = 199.8 - 188.2 = 11.6 kcal/mol